**Conformers (computed, gas phase, atoms numbered as in the SMILES, hydrogens last, ±0.1 kcal/mol)**

NC(=O)c1cc(NO)ccn1

| conformer | shape | ΔE (kcal/mol) |
| --- | --- | --- |
| 1 | H12-N1-C2-O3 0°; N1-C2-C4-C5 179°; C5-C6-N7-O8 160°; C6-N7-O8-H16 123° | 0.00 |
| 2 | H12-N1-C2-O3 1°; N1-C2-C4-C5 -179°; C5-C6-N7-O8 -25°; C6-N7-O8-H16 118° | 0.58 |
| 3 | H12-N1-C2-O3 -1°; N1-C2-C4-C5 -179°; C5-C6-N7-O8 -160°; C6-N7-O8-H16 59° | 2.65 |

NC(=O)c1cc(OC(=O)[C@@H]2CO[C@H](C(F)(F)F)N2)c2nscc2c1

| conformer | shape | ΔE (kcal/mol) |
| --- | --- | --- |
| 1 | H25-N1-C2-O3 158°; N1-C2-C4-C5 -20°; C5-C6-O7-C8 113°; C6-O7-C8-O9 -13°; O7-C8-C10-C11 -81° | 0.00 |
| 2 | H25-N1-C2-O3 159°; N1-C2-C4-C5 -20°; C5-C6-O7-C8 113°; C6-O7-C8-O9 -14°; O7-C8-C10-C11 -84° | 0.04 |
| 3 | H25-N1-C2-O3 9°; N1-C2-C4-C5 163°; C5-C6-O7-C8 114°; C6-O7-C8-O9 -12°; O7-C8-C10-C11 -79° | 0.06 |
| 4 | H25-N1-C2-O3 158°; N1-C2-C4-C5 160°; C5-C6-O7-C8 -112°; C6-O7-C8-O9 8°; O7-C8-C10-C11 -72° | 0.81 |
| 5 | H25-N1-C2-O3 9°; N1-C2-C4-C5 159°; C5-C6-O7-C8 -115°; C6-O7-C8-O9 8°; O7-C8-C10-C11 -78° | 0.87 |

NC(=O)c1cc(OC(F)(F)F)c(NO)c2c(C(=O)O)[nH]cc12

| conformer | shape | ΔE (kcal/mol) |
| --- | --- | --- |
| 1 | H23-N1-C2-O3 -8°; N1-C2-C4-C5 18°; C5-C6-O7-C8 83°; C6-O7-C8-F9 177°; C6-C12-N13-O14 -123°; hydrogen bond O14-H···O18 1.76 Å | 0.00 |
| 2 | H23-N1-C2-O3 159°; N1-C2-C4-C5 -21°; C5-C6-O7-C8 76°; C6-O7-C8-F9 54°; C6-C12-N13-O14 98° | 0.98 |
| 3 | H23-N1-C2-O3 -9°; N1-C2-C4-C5 15°; C5-C6-O7-C8 -89°; C6-O7-C8-F9 58°; C6-C12-N13-O14 41°; hydrogen bond N13-H···O18 1.84 Å | 1.26 |
| 4 | H23-N1-C2-O3 -8°; N1-C2-C4-C5 18°; C5-C6-O7-C8 10°; C6-O7-C8-F9 56°; C6-C12-N13-O14 58°; hydrogen bond N13-H···O18 1.88 Å | 2.35 |
| 5 | H23-N1-C2-O3 -159°; N1-C2-C4-C5 18°; C5-C6-O7-C8 -66°; C6-O7-C8-F9 -161°; C6-C12-N13-O14 -53° | 2.83 |

NC(=O)c1cc(OC(F)(F)F)cc([C@@H](N)O)c1

| conformer | shape | ΔE (kcal/mol) |
| --- | --- | --- |
| 1 | H18-N1-C2-O3 162°; N1-C2-C4-C5 164°; C5-C6-O7-C8 -2°; C6-O7-C8-F9 -179°; C12-C13-C14-N15 -140° | 0.00 |
| 2 | H18-N1-C2-O3 9°; N1-C2-C4-C5 165°; C5-C6-O7-C8 173°; C6-O7-C8-F9 -176°; C12-C13-C14-N15 -143° | 0.10 |
| 3 | H18-N1-C2-O3 9°; N1-C2-C4-C5 162°; C5-C6-O7-C8 178°; C6-O7-C8-F9 62°; C12-C13-C14-N15 85° | 0.39 |
| 4 | H18-N1-C2-O3 -8°; N1-C2-C4-C5 18°; C5-C6-O7-C8 -5°; C6-O7-C8-F9 64°; C12-C13-C14-N15 -104° | 0.54 |
| 5 | H18-N1-C2-O3 -160°; N1-C2-C4-C5 -160°; C5-C6-O7-C8 1°; C6-O7-C8-F9 60°; C12-C13-C14-N15 -26° | 0.90 |

NC(=O)c1cc(OC(F)(F)F)cc(F)n1

| conformer | shape | ΔE (kcal/mol) |
| --- | --- | --- |
| 1 | H16-N1-C2-O3 0°; N1-C2-C4-C5 -180°; C5-C6-O7-C8 0°; C6-O7-C8-F9 -61° | 0.00 |
| 2 | H16-N1-C2-O3 0°; N1-C2-C4-C5 -179°; C5-C6-O7-C8 -179°; C6-O7-C8-F9 60° | 0.08 |

NC(=O)c1cc(S(N)(=O)=O)cc(NCO)n1

| conformer | shape | ΔE (kcal/mol) |
| --- | --- | --- |
| 1 | H17-N1-C2-O3 -4°; N1-C2-C4-C5 -177°; C5-C6-S7-N8 -70°; C6-S7-N8-H20 118°; C11-C12-N13-C14 -171° | 0.00 |
| 2 | H17-N1-C2-O3 -4°; N1-C2-C4-C5 -179°; C5-C6-S7-N8 69°; C6-S7-N8-H20 -116°; C11-C12-N13-C14 -171° | 0.03 |
| 3 | H17-N1-C2-O3 179°; N1-C2-C4-C5 178°; C5-C6-S7-N8 67°; C6-S7-N8-H20 -118°; C11-C12-N13-C14 -168° | 3.47 |